Computed electron affinities of radicals (isolated molecules, 298.15 K, machine-learned potential, ±2 kJ/mol)

radical	anion	electron affinity (kJ/mol)
Cc1ccc2c(c1)[N]C(Br)=N2	Cc1ccc2nc(Br)[n-]c2c1	325